# Conformers (computed, isolated molecules, atoms numbered as in the SMILES, hydrogens last, from a machine-learned potential, ±0.1 kcal/mol)

## O=C(N[C@H]1CC[C@H]2CCC[C@H]2C1)[C@H]1C[C@@H]2NCC[C@@H]2S1

| conformer | shape | energy above the lowest (kcal/mol) |
| --- | --- | --- |
| 1 | O1-C2-N3-C4 -3°; C2-N3-C4-C5 156°; O1-C2-C13-C14 76°; N3 on C4 equatorial; C8 on C7 axial; C10 on C11 equatorial | 0.00 |
| 2 | O1-C2-N3-C4 -11°; C2-N3-C4-C5 163°; O1-C2-C13-C14 -17°; N3 on C4 equatorial; C8 on C7 axial; C10 on C11 equatorial | 0.50 |
| 3 | O1-C2-N3-C4 0°; C2-N3-C4-C5 -62°; O1-C2-C13-C14 88°; N3 on C4 equatorial; C8 on C7 axial; C10 on C11 equatorial | 1.56 |
| 4 | O1-C2-N3-C4 -4°; C2-N3-C4-C5 86°; O1-C2-C13-C14 -3°; N3 on C4 equatorial; C8 on C7 axial; C10 on C11 equatorial | 1.89 |
| 5 | O1-C2-N3-C4 -9°; C2-N3-C4-C5 -60°; O1-C2-C13-C14 -1°; N3 on C4 equatorial; C8 on C7 axial; C10 on C11 equatorial | 2.19 |

## O=C(N[C@H]1CC[C@H]2CCC[C@H]2C1)c1ccccc1

| conformer | shape | energy above the lowest (kcal/mol) |
| --- | --- | --- |
| 1 | O1-C2-N3-C4 4°; C2-N3-C4-C5 76°; O1-C2-C13-C14 -23°; N3 on C4 equatorial; C8 on C7 axial; C10 on C11 equatorial | 0.00 |
| 2 | O1-C2-N3-C4 3°; C2-N3-C4-C5 161°; O1-C2-C13-C14 -22°; N3 on C4 axial; C8 on C7 equatorial; C10 on C11 axial | 1.97 |
| 3 | O1-C2-N3-C4 -3°; C2-N3-C4-C5 78°; O1-C2-C13-C14 23° | 3.11 |
| 4 | O1-C2-N3-C4 -6°; C2-N3-C4-C5 159°; O1-C2-C13-C14 -159° | 3.61 |
| 5 | O1-C2-N3-C4 -6°; C2-N3-C4-C5 159°; O1-C2-C13-C14 -156° | 3.72 |

## O=C(N[C@H]1CC[C@@H]2CCC[C@H]2C1)c1ccccc1

| conformer | shape | energy above the lowest (kcal/mol) |
| --- | --- | --- |
| 1 | O1-C2-N3-C4 4°; C2-N3-C4-C5 77°; O1-C2-C13-C14 -24°; N3 on C4 equatorial; C8 on C7 equatorial; C10 on C11 equatorial | 0.00 |
| 2 | O1-C2-N3-C4 -6°; C2-N3-C4-C5 156°; O1-C2-C13-C14 20°; N3 on C4 equatorial; C8 on C7 equatorial; C10 on C11 equatorial | 0.06 |
| 3 | O1-C2-N3-C4 -3°; C2-N3-C4-C5 82°; O1-C2-C13-C14 -154°; N3 on C4 equatorial; C8 on C7 equatorial; C10 on C11 equatorial | 0.16 |
| 4 | O1-C2-N3-C4 -1°; C2-N3-C4-C5 -64°; O1-C2-C13-C14 -155°; N3 on C4 equatorial; C8 on C7 equatorial; C10 on C11 equatorial | 1.80 |
| 5 | O1-C2-N3-C4 1°; C2-N3-C4-C5 -65°; O1-C2-C13-C14 -24°; N3 on C4 equatorial; C8 on C7 equatorial; C10 on C11 equatorial | 1.80 |

## O=C(N[C@H]1CC[C@H]2CCCC[C@H]21)[C@@H]1CCC[C@H]2CCCC[C@H]21

| conformer | shape | energy above the lowest (kcal/mol) |
| --- | --- | --- |
| 1 | O1-C2-N3-C4 -1°; C2-N3-C4-C5 145°; O1-C2-C13-C14 58° | 0.00 |
| 2 | O1-C2-N3-C4 -7°; C2-N3-C4-C5 165°; O1-C2-C13-C14 109° | 1.35 |
| 3 | O1-C2-N3-C4 0°; C2-N3-C4-C5 172°; O1-C2-C13-C14 10° | 1.87 |
| 4 | O1-C2-N3-C4 5°; C2-N3-C4-C5 81°; O1-C2-C13-C14 -121° | 4.27 |
| 5 | O1-C2-N3-C4 -1°; C2-N3-C4-C5 -46°; O1-C2-C13-C14 113° | 4.74 |

## O=C(N[C@H]1CC[C@H]2CCCC[C@@H]2C1)N[C@H]1CC[C@@H]2CCN[C@@H]2C1

| conformer | shape | energy above the lowest (kcal/mol) |
| --- | --- | --- |
| 1 | O1-C2-N3-C4 -12°; C2-N3-C4-C5 164°; O1-C2-N14-C15 -9°; C2-N14-C15-C16 81° | 0.00 |
| 2 | O1-C2-N3-C4 -10°; C2-N3-C4-C5 165°; O1-C2-N14-C15 165°; C2-N14-C15-C16 168° | 1.08 |
| 3 | O1-C2-N3-C4 -10°; C2-N3-C4-C5 -63°; O1-C2-N14-C15 -9°; C2-N14-C15-C16 -58° | 2.09 |
| 4 | O1-C2-N3-C4 11°; C2-N3-C4-C5 74°; O1-C2-N14-C15 -14°; C2-N14-C15-C16 161° | 2.98 |
| 5 | O1-C2-N3-C4 -8°; C2-N3-C4-C5 -59°; O1-C2-N14-C15 -146°; C2-N14-C15-C16 -81° | 4.34 |

## O=C(N[C@H]1CC[C@H]2CCCC[C@@H]2C1)N[C@@H]1CC[C@H]2CCN[C@H]2C1

| conformer | shape | energy above the lowest (kcal/mol) |
| --- | --- | --- |
| 1 | O1-C2-N3-C4 11°; C2-N3-C4-C5 72°; O1-C2-N14-C15 9°; C2-N14-C15-C16 -83° | 0.00 |
| 2 | O1-C2-N3-C4 11°; C2-N3-C4-C5 75°; O1-C2-N14-C15 -172°; C2-N14-C15-C16 -163° | 1.38 |
| 3 | O1-C2-N3-C4 10°; C2-N3-C4-C5 -65°; O1-C2-N14-C15 10°; C2-N14-C15-C16 -81° | 1.87 |
| 4 | O1-C2-N3-C4 12°; C2-N3-C4-C5 75°; O1-C2-N14-C15 14°; C2-N14-C15-C16 -164° | 3.31 |
| 5 | O1-C2-N3-C4 168°; C2-N3-C4-C5 -60°; O1-C2-N14-C15 16°; C2-N14-C15-C16 -156° | 3.74 |